**Calculated conformers (gas phase, atoms numbered as in the SMILES, hydrogens last, ±0.1 kcal/mol)**

CC#Cc1nncc(B(O)O)c1COC(F)(F)F

conformer: shape, relative energy (kcal/mol)
- 1: C7-C8-B9-O10 143°; C8-B9-O10-H23 180°; C8-B9-O11-H24 -7°; C8-C12-C13-O14 -104°; C12-C13-O14-C15 96°, 0.00
- 2: C7-C8-B9-O10 143°; C8-B9-O10-H23 179°; C8-B9-O11-H24 -7°; C8-C12-C13-O14 -105°; C12-C13-O14-C15 96°, 0.02
- 3: C7-C8-B9-O10 178°; C8-B9-O10-H23 179°; C8-B9-O11-H24 -179°; C8-C12-C13-O14 -86°; C12-C13-O14-C15 -176°, 1.62
- 4: C7-C8-B9-O10 157°; C8-B9-O10-H23 178°; C8-B9-O11-H24 179°; C8-C12-C13-O14 -105°; C12-C13-O14-C15 95°, 2.05
- 5: C7-C8-B9-O10 -157°; C8-B9-O10-H23 -179°; C8-B9-O11-H24 -179°; C8-C12-C13-O14 105°; C12-C13-O14-C15 -93°, 2.07

CC#Cc1noc(S(=O)(=O)NC(N)=O)n1

- 1: O6-C7-S8-O9 -85°; C7-S8-N11-C12 -68°; S8-N11-C12-N13 -20°; N11-C12-N13-H20 -173°; hydrogen bond N13-H···O10 2.06 Å, 0.00
- 2: O6-C7-S8-O9 90°; C7-S8-N11-C12 68°; S8-N11-C12-N13 20°; N11-C12-N13-H20 16°; hydrogen bond N13-H···O10 2.05 Å, 0.00
- 3: O6-C7-S8-O9 167°; C7-S8-N11-C12 -73°; S8-N11-C12-N13 -13°; N11-C12-N13-H20 -11°; hydrogen bond N13-H···O9 2.05 Å, 0.34
- 4: O6-C7-S8-O9 168°; C7-S8-N11-C12 -72°; S8-N11-C12-N13 -13°; N11-C12-N13-H20 -175°; hydrogen bond N13-H···O9 2.05 Å, 0.35

C/C(=C(/CO)c1nc(Cl)no1)C(F)(F)C(=O)NC1CCCC1

- 1: C2-C3-C4-O5 -107°; C3-C4-O5-H28 61°; C2-C3-C6-N7 27°; C1-C2-C12-F13 101°; C2-C12-C15-O16 33°; hydrogen bond O5-H···O16 1.99 Å, 0.00
- 2: C2-C3-C4-O5 -109°; C3-C4-O5-H28 74°; C2-C3-C6-N7 36°; C1-C2-C12-F13 22°; C2-C12-C15-O16 -58°; hydrogen bond O5-H···O16 2.03 Å, 0.81
- 3: C2-C3-C4-O5 -109°; C3-C4-O5-H28 75°; C2-C3-C6-N7 36°; C1-C2-C12-F13 21°; C2-C12-C15-O16 -58°; hydrogen bond O5-H···O16 2.02 Å, 0.96
- 4: C2-C3-C4-O5 101°; C3-C4-O5-H28 -72°; C2-C3-C6-N7 -24°; C1-C2-C12-F13 33°; C2-C12-C15-O16 -59°, 3.05

C/C(=C(\CO)c1nc(Cl)no1)C(F)(F)C(=O)NC1CCCC1

- 1: C2-C3-C4-O5 69°; C3-C4-O5-H28 66°; C2-C3-C6-N7 54°; C1-C2-C12-F13 -38°; C2-C12-C15-O16 -86°; hydrogen bond N17-H···N7 2.09 Å, 0.00
- 2: C2-C3-C4-O5 116°; C3-C4-O5-H28 163°; C2-C3-C6-N7 -46°; C1-C2-C12-F13 42°; C2-C12-C15-O16 90°; hydrogen bond N17-H···N7 2.03 Å, 0.86
- 3: C2-C3-C4-O5 -114°; C3-C4-O5-H28 58°; C2-C3-C6-N7 46°; C1-C2-C12-F13 -26°; C2-C12-C15-O16 -36°, 1.27
- 4: C2-C3-C4-O5 63°; C3-C4-O5-H28 57°; C2-C3-C6-N7 38°; C1-C2-C12-F13 -15°; C2-C12-C15-O16 33°, 2.15
- 5: C2-C3-C4-O5 -75°; C3-C4-O5-H28 -67°; C2-C3-C6-N7 -41°; C1-C2-C12-F13 133°; C2-C12-C15-O16 36°, 2.27